Bond strengths, computed (isolated molecules, 298.15 K, some bonds left out, machine-learned potential, ±0.5 kcal/mol)

**C=Cc1cccnc1OS(=O)(=O)O**

bond: radicals formed | bond dissociation enthalpy (kcal/mol)
O-S: C=Cc1cccnc1[O] + O=[S](=O)O | 68.0
O-S: C=Cc1cccnc1O[S](=O)=O + hydroxyl radical, [OH] | 97.2
C-H: C=[C]c1cccnc1OS(=O)(=O)O + hydrogen atom, [H] | 103.7
C-O: C=Cc1[c]nccc1 + [O]S(=O)(=O)O | 105.1
C-H: C=Cc1cc[c]nc1OS(=O)(=O)O + hydrogen atom, [H] | 110.9
C-H: [CH]=Cc1cccnc1OS(=O)(=O)O + hydrogen atom, [H] | 111.0
C-H: C=Cc1[c]ccnc1OS(=O)(=O)O + hydrogen atom, [H] | 112.8
C-H: C=Cc1c[c]cnc1OS(=O)(=O)O + hydrogen atom, [H] | 115.3
O-H: C=Cc1cccnc1OS([O])(=O)=O + hydrogen atom, [H] | 115.8
C-C: vinyl radical, [CH]=C + O=S(=O)(O)Oc1[c]cccn1 | 119.6

**CC#Cc1ccc(C#N)o1**

C-H: [CH2]C#Cc1ccc(C#N)o1 + hydrogen atom, [H] | 87.9
C-H: CC#Cc1c[c]c(C#N)o1 + hydrogen atom, [H] | 121.0
C-H: CC#Cc1[c]cc(C#N)o1 + hydrogen atom, [H] | 121.1
C-C: methyl radical, [CH3] + [C]#Cc1ccc(C#N)o1 | 122.6
C-C: CC#Cc1cc[c]o1 + [C]#N | 138.4
C-C: [C]#CC + N#Cc1cc[c]o1 | 147.5

**CN(C)c1ncc(N)cn1**

C-N: methyl radical, [CH3] + C[N]c1ncc(N)cn1 | 77.3
N-H: CN(C)c1ncc([NH])cn1 + hydrogen atom, [H] | 85.8
C-H: [CH2]N(C)c1ncc(N)cn1 + hydrogen atom, [H] | 90.8
C-N: C[N]C + Nc1cn[c]nc1 | 100.8
C-N: CN(C)c1nc[c]cn1 + amino radical, [NH2] | 103.4
C-H: CN(C)c1n[c]c(N)cn1 + hydrogen atom, [H] | 105.1

**CC(=O)NCNCC(N)=O**

C-N: [CH2]NC(C)=O + [NH]CC(N)=O | 79.4
C-N: CC(=O)NC[NH] + [CH2]C(N)=O | 82.8
C-H: CC(=O)NCN[CH]C(N)=O + hydrogen atom, [H] | 86.3
C-C: methyl radical, [CH3] + NC(=O)CNCN[C]=O | 89.1
C-H: CC(=O)N[CH]NCC(N)=O + hydrogen atom, [H] | 90.2
C-N: CC([NH])=O + [CH2]NCC(N)=O | 92.4
N-H: CC(=O)NC[N]CC(N)=O + hydrogen atom, [H] | 95.2
C-N: acetyl radical, C[C]=O + [NH]CNCC(N)=O | 96.9
C-H: [CH2]C(=O)NCNCC(N)=O + hydrogen atom, [H] | 98.0
C-N: CC(=O)NCNC[C]=O + amino radical, [NH2] | 99.5
N-H: CC(=O)[N]CNCC(N)=O + hydrogen atom, [H] | 108.1
N-H: CC(=O)NCNCC([NH])=O + hydrogen atom, [H] | 115.2